## Conformers (computed, gas phase, atoms numbered as in the SMILES, hydrogens last, from a machine-learned potential, ±0.4 kJ/mol)

### CP(C)[C@H]1CCCCC[C@H]2CNC[C@@H](S(C)(=O)=O)[C@H]21

conformer: shape, relative energy (kJ/mol)
1: C1-P2-C4-C5 -28°; C13-C14-S15-C16 -70°; C9 on C10 equatorial; S15 on C14 equatorial; C4 on C19 axial, 0.00
2: C1-P2-C4-C5 147°; C13-C14-S15-C16 -75°; C9 on C10 equatorial; S15 on C14 equatorial; C4 on C19 axial, 3.95
3: C1-P2-C4-C5 -28°; C13-C14-S15-C16 -177°; C9 on C10 equatorial; S15 on C14 equatorial; C4 on C19 axial, 6.57
4: C1-P2-C4-C5 68°; C13-C14-S15-C16 -148°; C9 on C10 axial; S15 on C14 axial; C4 on C19 equatorial, 12.36
5: C1-P2-C4-C5 -42°; C13-C14-S15-C16 43°; C9 on C10 axial; S15 on C14 axial; C4 on C19 equatorial, 12.63

### CP(C)[C@H]1CCCCC[C@@H]2CNC[C@H](S(C)(=O)=O)[C@@H]21

1: C1-P2-C4-C5 -39°; C13-C14-S15-C16 79°; C9 on C10 axial; S15 on C14 axial; C4 on C19 equatorial; hydrogen bond N12-H···O17 2.23 Å, 0.00
2: C1-P2-C4-C5 170°; C13-C14-S15-C16 77°; C9 on C10 axial; S15 on C14 axial; C4 on C19 equatorial; hydrogen bond N12-H···O17 2.21 Å, 14.15
3: C1-P2-C4-C5 -43°; C13-C14-S15-C16 177°; C9 on C10 axial; S15 on C14 axial; C4 on C19 equatorial, 17.42
4: C1-P2-C4-C5 -38°; C13-C14-S15-C16 -43°; C9 on C10 axial; S15 on C14 axial; C4 on C19 equatorial, 23.10
5: C1-P2-C4-C5 89°; C13-C14-S15-C16 167°; C9 on C10 equatorial; S15 on C14 equatorial; C4 on C19 axial, 26.13

### CP(C)[C@H]1CCCCCC[C@H]1NC(=O)c1cncc(F)c1

1: C1-P2-C4-C5 70°; C10-C11-N12-C13 -80°; C11-N12-C13-O14 4°; N12-C13-C15-C16 -13°, 0.00
2: C1-P2-C4-C5 177°; C10-C11-N12-C13 -85°; C11-N12-C13-O14 4°; N12-C13-C15-C16 -19°, 3.97
3: C1-P2-C4-C5 59°; C10-C11-N12-C13 -87°; C11-N12-C13-O14 0°; N12-C13-C15-C16 -12°, 8.33
4: C1-P2-C4-C5 -29°; C10-C11-N12-C13 -136°; C11-N12-C13-O14 6°; N12-C13-C15-C16 -20°, 10.66
5: C1-P2-C4-C5 76°; C10-C11-N12-C13 -72°; C11-N12-C13-O14 4°; N12-C13-C15-C16 161°, 11.03

### CP(C)[C@H]1CCCCCC[C@@H]1NC(=O)c1cncc(F)c1

1: C1-P2-C4-C5 52°; C10-C11-N12-C13 78°; C11-N12-C13-O14 -11°; N12-C13-C15-C16 -28°, 0.00
2: C1-P2-C4-C5 161°; C10-C11-N12-C13 152°; C11-N12-C13-O14 -3°; N12-C13-C15-C16 -27°, 5.87
3: C1-P2-C4-C5 178°; C10-C11-N12-C13 87°; C11-N12-C13-O14 1°; N12-C13-C15-C16 -157°, 7.67
4: C1-P2-C4-C5 -41°; C10-C11-N12-C13 141°; C11-N12-C13-O14 -7°; N12-C13-C15-C16 23°, 7.72
5: C1-P2-C4-C5 -49°; C10-C11-N12-C13 76°; C11-N12-C13-O14 -7°; N12-C13-C15-C16 19°, 10.39

### CP(C)[C@H]1CCCCN[C@]1(N)S(=O)(=O)Nc1ccccc1

1: C1-P2-C4-C5 -35°; N9-C10-N11-H38 52°; N9-C10-S12-O13 -92°; C10-S12-N15-C16 -68°; S12-N15-C16-C17 -48°, 0.00
2: C1-P2-C4-C5 70°; N9-C10-N11-H38 -41°; N9-C10-S12-O13 -82°; C10-S12-N15-C16 59°; S12-N15-C16-C17 -131°, 13.66
3: C1-P2-C4-C5 138°; N9-C10-N11-H38 167°; N9-C10-S12-O13 -70°; C10-S12-N15-C16 110°; S12-N15-C16-C17 -51°, 14.24
4: C1-P2-C4-C5 -30°; N9-C10-N11-H38 -166°; N9-C10-S12-O13 152°; C10-S12-N15-C16 -73°; S12-N15-C16-C17 126°, 14.36
5: C1-P2-C4-C5 -24°; N9-C10-N11-H38 -54°; N9-C10-S12-O13 -49°; C10-S12-N15-C16 -112°; S12-N15-C16-C17 55°, 16.45

### CP(C)[C@H]1CCCCO[C@@H]1C(=O)c1c[nH]cn1

1: C1-P2-C4-C5 -179°; O9-C10-C11-O12 -90°; C10-C11-C13-C14 -170°, 0.00
2: C1-P2-C4-C5 57°; O9-C10-C11-O12 -66°; C10-C11-C13-C14 -177°, 1.81
3: C1-P2-C4-C5 68°; O9-C10-C11-O12 -99°; C10-C11-C13-C14 -173°, 6.35
4: C1-P2-C4-C5 -67°; O9-C10-C11-O12 -96°; C10-C11-C13-C14 -173°, 7.71
5: C1-P2-C4-C5 180°; O9-C10-C11-O12 -106°; C10-C11-C13-C14 -7°, 8.53